Calculated positions (Å), relaxed molecules. Atoms in the order of the SMILES, hydrogens last

## NC(=O)[C@H]1C(=O)N[C@H]1c1cccs1

21
NC(=O)[C@H]1C(=O)N[C@H]1c1cccs1
N -0.425 -1.576 2.302
C -0.025 -0.352 1.889
O -0.605 0.683 2.145
C 1.260 -0.361 1.091
C 1.673 -1.648 0.365
O 1.794 -2.804 0.685
N 1.806 -0.983 -0.818
C 1.268 0.297 -0.331
C -0.039 0.690 -0.923
C -0.519 1.955 -1.109
C -1.840 1.969 -1.632
C -2.332 0.712 -1.833
S -1.199 -0.493 -1.390
H 0.109 -2.398 2.070
H -1.243 -1.642 2.878
H 2.059 0.023 1.725
H 1.923 -1.331 -1.756
H 1.972 1.122 -0.418
H 0.049 2.840 -0.864
H -2.395 2.867 -1.852
H -3.292 0.428 -2.229

Double bonds: C2=O3, C5=O6
Aromatic bonds: C9:C10, C9:S13, C10:C11, C11:C12, C12:S13

Angles: N1–C2–O3 124°, N1–C2–C4 114°, O3–C2–C4 121°, C2–C4–C5 119°, C2–C4–C8 119°, C5–C4–C8 85°, C4–C5–O6 135°, C4–C5–N7 92°, O6–C5–N7 133°, C5–N7–C8 96°, C4–C8–N7 86°, C4–C8–C9 118°, N7–C8–C9 115°, C8–C9–C10 127°, C8–C9–S13 121°, C10–C9–S13 111°, C9–C10–C11 113°, C10–C11–C12 112°, C11–C12–S13 112°, C9–S13–C12 92°

## C#CC/C=C\CC1CC1

21
C#CC/C=C\CC1CC1
C 1.990 -2.800 -1.127
C 2.052 -1.880 -0.351
C 2.103 -0.764 0.597
C 0.962 -0.809 1.579
C -0.053 0.053 1.647
C -0.322 1.220 0.747
C -1.604 1.030 -0.030
C -1.574 0.184 -1.267
C -1.752 1.677 -1.375
H 1.938 -3.611 -1.810
H 3.050 -0.814 1.139
H 2.108 0.171 0.042
H 0.988 -1.636 2.277
H -0.802 -0.121 2.414
H 0.494 1.367 0.039
H -0.391 2.135 1.344
H -2.500 0.964 0.573
H -2.425 -0.443 -1.483
H -0.619 -0.233 -1.554
H -0.917 2.257 -1.741
H -2.723 2.052 -1.660

Double bond: C4=C5
Triple bond: C1#C2

Angles: C1–C2–C3 179°, C2–C3–C4 112°, C3–C4–C5 126°, C4–C5–C6 128°, C5–C6–C7 111°, C6–C7–C8 119°, C6–C7–C9 119°, C8–C7–C9 60°, C7–C8–C9 60°, C7–C9–C8 60°

C4=C5 Z: C3 and C6 on the same side

## CC(=O)C[C@H]1C(=O)NC(=O)[C@H]1C(=O)O

23
CC(=O)C[C@H]1C(=O)NC(=O)[C@H]1C(=O)O
C 0.656 2.223 1.891
C 0.659 1.099 0.902
O 1.027 -0.024 1.186
C 0.161 1.408 -0.488
C -0.095 0.147 -1.307
C 1.225 -0.549 -1.614
O 2.204 -0.054 -2.107
N 1.118 -1.880 -1.229
C -0.018 -2.148 -0.523
O -0.246 -3.170 0.092
C -0.958 -0.966 -0.680
C -1.769 -0.635 0.570
O -2.211 0.466 0.765
O -2.022 -1.651 1.384
H 1.213 1.942 2.780
H 1.068 3.129 1.450
H -0.382 2.427 2.159
H 0.935 1.991 -0.997
H -0.733 2.025 -0.426
H -0.513 0.453 -2.266
H 1.911 -2.502 -1.227
H -1.711 -1.291 -1.406
H -1.516 -2.438 1.094

Double bonds: C2=O3, C6=O7, C9=O10, C12=O13

Angles: C1–C2–O3 123°, C1–C2–C4 117°, O3–C2–C4 120°, C2–C4–C5 112°, C4–C5–C6 110°, C4–C5–C11 118°, C6–C5–C11 104°, C5–C6–O7 127°, C5–C6–N8 108°, O7–C6–N8 125°, C6–N8–C9 113°, N8–C9–O10 126°, N8–C9–C11 108°, O10–C9–C11 126°, C5–C11–C9 105°, C5–C11–C12 118°, C9–C11–C12 114°, C11–C12–O13 122°, C11–C12–O14 116°, O13–C12–O14 122°